Conformers, computed (gas phase, atoms numbered as in the SMILES, hydrogens last, from a machine-learned potential, ±0.1 kcal/mol)

Cc1cnc(OC(=O)[C@]23NCOC[C@H]2CC[C@@H]3/C=N\O)cn1

conformer	shape	energy above the lowest (kcal/mol)
1	N4-C5-O6-C7 -112°; C5-O6-C7-O8 2°; O6-C7-C9-N10 -38°; C16-C17-C18-N19 138°; C18-N19-O20-H39 -177°; C7 on C9 axial; C17 on C9 equatorial; C15 on C14 axial	0.00
2	N4-C5-O6-C7 129°; C5-O6-C7-O8 -5°; O6-C7-C9-N10 160°; C16-C17-C18-N19 146°; C18-N19-O20-H39 -174°; C7 on C9 axial; C17 on C9 equatorial; C15 on C14 axial	0.10
3	N4-C5-O6-C7 -116°; C5-O6-C7-O8 4°; O6-C7-C9-N10 -44°; C16-C17-C18-N19 134°; C18-N19-O20-H39 -176°; C7 on C9 axial; C17 on C9 equatorial; C15 on C14 axial	0.10
4	N4-C5-O6-C7 -121°; C5-O6-C7-O8 -3°; O6-C7-C9-N10 -168°; C16-C17-C18-N19 127°; C18-N19-O20-H39 180°; C7 on C9 equatorial; C17 on C9 axial; C15 on C14 equatorial	0.16
5	N4-C5-O6-C7 -77°; C5-O6-C7-O8 -6°; O6-C7-C9-N10 37°; C16-C17-C18-N19 75°; C18-N19-O20-H39 178°; C7 on C9 equatorial; C17 on C9 axial; C15 on C14 equatorial	0.45

Cc1cnc(OC(=O)[C@]23NCOC[C@@H]2CC[C@H]3/C=N\O)cn1

conformer	shape	energy above the lowest (kcal/mol)
1	N4-C5-O6-C7 -83°; C5-O6-C7-O8 -7°; O6-C7-C9-N10 -50°; C16-C17-C18-N19 -74°; C18-N19-O20-H39 -178°; C7 on C9 axial; C17 on C9 equatorial; C15 on C14 equatorial	0.00
2	N4-C5-O6-C7 119°; C5-O6-C7-O8 -5°; O6-C7-C9-N10 -34°; C16-C17-C18-N19 -75°; C18-N19-O20-H39 -178°	0.59
3	N4-C5-O6-C7 -122°; C5-O6-C7-O8 5°; O6-C7-C9-N10 148°; C16-C17-C18-N19 -73°; C18-N19-O20-H39 -177°	0.75
4	N4-C5-O6-C7 76°; C5-O6-C7-O8 9°; O6-C7-C9-N10 -44°; C16-C17-C18-N19 -156°; C18-N19-O20-H39 177°; C7 on C9 axial; C17 on C9 equatorial; C15 on C14 equatorial	0.99
5	N4-C5-O6-C7 -121°; C5-O6-C7-O8 -1°; O6-C7-C9-N10 -38°; C16-C17-C18-N19 -74°; C18-N19-O20-H39 -178°	1.36

Cc1cnc(Oc2ccc(Br)cc2C=O)c(C(=O)O)n1

conformer	shape	energy above the lowest (kcal/mol)
1	N4-C5-O6-C7 -2°; C5-O6-C7-C8 -99°; C12-C13-C14-O15 5°; C5-C16-C17-O18 1°; C16-C17-O19-H29 0°; hydrogen bond O19-H···N20 1.97 Å	0.00
2	N4-C5-O6-C7 -14°; C5-O6-C7-C8 118°; C12-C13-C14-O15 -178°; C5-C16-C17-O18 4°; C16-C17-O19-H29 -1°; hydrogen bond O19-H···N20 1.96 Å	0.02
3	N4-C5-O6-C7 -114°; C5-O6-C7-C8 32°; C12-C13-C14-O15 8°; C5-C16-C17-O18 4°; C16-C17-O19-H29 -1°; hydrogen bond O19-H···N20 1.97 Å	1.12
4	N4-C5-O6-C7 -15°; C5-O6-C7-C8 79°; C12-C13-C14-O15 -4°; C5-C16-C17-O18 -37°; C16-C17-O19-H29 178°	2.11